## Vibrations, computed (isolated molecules, harmonic)

### OC[C@]1(C(F)(F)F)C[C@H](N[C@H](O)[C@H]2CCSC2)[C@H]2CCC[C@@H]21, C15H24F3NO2S

Harmonic vibrations (cm^-1): 11, 25, 46, 66, 69, 78, 82, 101, 122, 133, 153, 161, 171, 194, 207, 232, 242, 272, 282, 294, 309, 337, 342, 374, 390, 408, 471, 474, 501, 520, 532, 549, 581, 587, 623, 632, 636, 704, 714, 758, 764, 782, 830, 836, 852, 894, 900, 905, 908, 943, 973, 984, 997, 1004, 1008, 1015, 1030, 1036, 1068, 1078, 1090, 1100, 1109, 1129, 1134, 1150, 1157, 1160, 1185, 1194, 1196, 1207, 1211, 1215, 1217, 1237, 1241, 1265, 1275, 1277, 1279, 1281, 1297, 1305, 1311, 1324, 1328, 1331, 1339, 1344, 1359, 1364, 1373, 1376, 1387, 1422, 1432, 1444, 1471, 1487, 1491, 1493, 1497, 1503, 1507, 1515, 1520, 1531, 2924, 3003, 3018, 3022, 3024, 3036, 3043, 3055, 3056, 3063, 3063, 3064, 3071, 3072, 3094, 3108, 3116, 3117, 3126, 3126, 3138, 3497, 3838, 3860
Zero-point energy: 244.1 kcal/mol
Entropy at 298.15 K (vibrations below 60 cm^-1 counted as 60): 649.5 J/(mol K)
Rotational constants (GHz): 0.502, 0.116, 0.114

### OC[C@]1(C(F)(F)F)C[C@H](N[C@H](O)[C@@H]2CCSC2)[C@H]2CCC[C@@H]21, C15H24F3NO2S

Harmonic vibrations (cm^-1): 19, 26, 38, 64, 71, 80, 93, 99, 116, 131, 150, 166, 174, 187, 202, 250, 282, 290, 303, 310, 342, 352, 360, 372, 386, 450, 479, 492, 499, 514, 545, 565, 587, 601, 624, 654, 677, 704, 722, 754, 763, 791, 800, 841, 849, 884, 888, 901, 904, 910, 954, 974, 998, 1002, 1004, 1009, 1033, 1038, 1071, 1080, 1082, 1104, 1107, 1124, 1140, 1148, 1155, 1160, 1175, 1178, 1191, 1199, 1211, 1223, 1234, 1241, 1245, 1258, 1266, 1270, 1281, 1285, 1302, 1305, 1315, 1323, 1329, 1338, 1344, 1360, 1365, 1373, 1384, 1391, 1399, 1419, 1429, 1437, 1441, 1486, 1493, 1496, 1499, 1505, 1505, 1509, 1513, 1522, 2971, 3004, 3011, 3014, 3036, 3046, 3051, 3052, 3056, 3063, 3064, 3064, 3069, 3095, 3104, 3106, 3109, 3121, 3123, 3127, 3128, 3518, 3798, 3848
Zero-point energy: 244.5 kcal/mol
Entropy at 298.15 K (vibrations below 60 cm^-1 counted as 60): 644.1 J/(mol K)
Rotational constants (GHz): 0.494, 0.113, 0.104

### C=C(/C=C/C1CCC1)CC#N, C10H13N

Harmonic vibrations (cm^-1): 48, 55, 74, 107, 149, 182, 191, 270, 350, 356, 366, 432, 506, 519, 577, 660, 711, 786, 807, 860, 860, 914, 928, 939, 952, 967, 974, 994, 995, 1002, 1039, 1111, 1184, 1205, 1233, 1244, 1257, 1258, 1267, 1276, 1284, 1299, 1332, 1377, 1390, 1455, 1476, 1482, 1492, 1517, 1664, 1702, 2303, 3048, 3054, 3055, 3062, 3071, 3087, 3117, 3120, 3131, 3136, 3148, 3155, 3249
Zero-point energy: 128.4 kcal/mol
Entropy at 298.15 K (vibrations below 60 cm^-1 counted as 60): 443.0 J/(mol K)
Rotational constants (GHz): 3.189, 0.395, 0.372